Calculated reaction enthalpies from bond strengths (isolated molecules, 298.15 K, bond dissociation enthalpies in kcal/mol, from a machine-learned potential, ±0.6 kcal/mol)

COc1ccc(C2C=CCC=C2)cc1 + chlorine, ClCl → hydrogen chloride, Cl + COc1ccc(C2C=CCC=C2)cc1Cl: ΔH -28.0 kcal/mol
  broken: H-C in COc1ccc(C2C=CCC=C2)cc1 112.3, Cl-Cl in chlorine, ClCl 57.8
  formed: H-Cl in hydrogen chloride, Cl 103.0, C-Cl in COc1ccc(C2C=CCC=C2)cc1Cl 95.1